Computed electron affinities of radicals (gas phase, 298.15 K, from a machine-learned potential, ±3 kJ/mol)

radical: anion; electron affinity (kJ/mol)
- [CH2]S(=O)c1cccc(C=Cc2cccs2)c1: [CH2-]S(=O)c1cccc(C=Cc2cccs2)c1; 204.0